Geometry (calculated, isolated molecules, Å, at the energy minimum):

47
C15H24NO3PS3
C 2.0220 1.6884 -2.6064
H -0.0790 -2.1092 -2.2205
C -2.2000 3.1756 -0.4270
C -0.2298 0.5334 1.4239
C 0.9830 -2.3079 -2.3492
C 0.7604 -2.9268 0.1926
C -4.1465 1.9813 1.2894
H -1.0268 2.4925 3.6309
S -3.5686 -0.1964 -0.7471
S 0.7195 1.8413 2.1913
C -1.5088 0.7474 0.8625
H 1.6450 2.6239 -2.2004
O 0.5801 3.0168 1.3789
C 0.4816 -0.6452 1.2704
P -2.3450 2.3644 1.2101
C -2.0188 -0.3202 0.1038
N 1.4824 -3.3781 1.3819
H 1.9117 -0.9504 -3.8306
H 2.9806 1.4602 -2.1491
H 2.5151 -0.9268 -0.1787
O 2.0332 1.3166 2.4412
H 0.0266 1.2098 4.3400
H -2.7868 4.0943 -0.4056
H -4.3182 1.0719 1.8647
H 2.1939 -2.7085 1.6475
H -1.1543 3.4339 -0.5806
H 0.0424 -3.7133 -0.0518
H 2.1311 1.7769 -3.6853
H 1.4559 -0.7081 1.7292
C -0.0121 2.1338 3.7699
H -4.6388 1.8931 0.3247
C -0.0379 -1.6837 0.5030
H 2.1320 -3.7338 -1.2104
S 0.8242 0.4140 -2.1786
H 1.9681 -4.2424 1.1776
H -4.6016 2.8076 1.8355
H 3.7460 -2.1558 -0.5469
H 1.0927 -3.0671 -3.1210
O 3.0172 -1.1700 -2.1635
H 0.6129 2.8944 4.2339
H -3.3284 -1.2189 -1.5732
H -2.5517 2.5405 -1.2387
H -1.7344 -2.3167 -0.6208
C -1.2964 -1.5098 -0.0458
C 2.8029 -1.7228 -0.8692
C 1.6771 -2.7556 -1.0426
C 1.7460 -1.0448 -2.7598
SMILES: CS[C@@H]1C[C@H]([C@@H](N)c2cc(S)c(P(C)C)c(S(C)(=O)=O)c2)CO1